# Computed bond dissociation enthalpy by substituent (isolated molecules, 298.15 K, machine-learned potential, ±0.5 kcal/mol)

substituent: molecule, product, bond dissociation enthalpy (kcal/mol)
- propargyl: C#CCC1C=C(c2ccco2)C1, C#CCC1[CH]C(c2ccco2)=C1 + [H], 92.9
- methoxycarbonyl: COC(=O)C1C=C(c2ccco2)C1, COC(=O)C1[CH]C(c2ccco2)=C1 + [H], 93.7
- 4-methoxyphenyl: COc1ccc(C2C=C(c3ccco3)C2)cc1, COc1ccc(C2[CH]C(c3ccco3)=C2)cc1 + [H], 92.6
- tert-butyl: CC(C)(C)C1C=C(c2ccco2)C1, CC(C)(C)C1[CH]C(c2ccco2)=C1 + [H], 92.2
- 4-pyridyl: C1=C(c2ccco2)CC1c1ccncc1, [CH]1C(c2ccco2)=CC1c1ccncc1 + [H], 92.7